Enthalpies of homolysis, computed (gas phase, 298.15 K, machine-learned potential, ±0.02 eV):

**O=C1OC(Cc2ccccc2)CC1C1CC1**

{"bond": "C-C", "radicals_formed": "O=C1O[CH]CC1C1CC1 + benzyl radical, [CH2]c1ccccc1", "enthalpy_of_homolysis_ev": 3.427}
{"bond": "C-H", "radicals_formed": "O=C1OC(Cc2ccccc2)C[C]1C1CC1 + hydrogen atom, [H]", "enthalpy_of_homolysis_ev": 3.788}
{"bond": "C-H", "radicals_formed": "O=C1OC([CH]c2ccccc2)CC1C1CC1 + hydrogen atom, [H]", "enthalpy_of_homolysis_ev": 3.957}
{"bond": "C-C", "radicals_formed": "O=C1[CH]CC(Cc2ccccc2)O1 + [CH]1CC1", "enthalpy_of_homolysis_ev": 4.073}
{"bond": "C-H", "radicals_formed": "O=C1O[C](Cc2ccccc2)CC1C1CC1 + hydrogen atom, [H]", "enthalpy_of_homolysis_ev": 4.190}
{"bond": "C-H", "radicals_formed": "O=C1OC(Cc2ccccc2)[CH]C1C1CC1 + hydrogen atom, [H]", "enthalpy_of_homolysis_ev": 4.269}
{"bond": "C-C", "radicals_formed": "[CH2]C1CC(C2CC2)C(=O)O1 + phenyl radical, [c]1ccccc1", "enthalpy_of_homolysis_ev": 4.575}
{"bond": "C-H", "radicals_formed": "O=C1OC(Cc2ccccc2)CC1[C]1CC1 + hydrogen atom, [H]", "enthalpy_of_homolysis_ev": 4.592}
{"bond": "C-H", "radicals_formed": "O=C1OC(Cc2ccccc2)CC1C1[CH]C1 + hydrogen atom, [H]", "enthalpy_of_homolysis_ev": 4.731}
{"bond": "C-H", "radicals_formed": "O=C1OC(Cc2[c]cccc2)CC1C1CC1 + hydrogen atom, [H]", "enthalpy_of_homolysis_ev": 4.870}
{"bond": "C-H", "radicals_formed": "O=C1OC(Cc2c[c]ccc2)CC1C1CC1 + hydrogen atom, [H]", "enthalpy_of_homolysis_ev": 4.883}
{"bond": "C-H", "radicals_formed": "O=C1OC(Cc2cc[c]cc2)CC1C1CC1 + hydrogen atom, [H]", "enthalpy_of_homolysis_ev": 4.899}

**COC(=O)CC(C)(C)C(=O)OC**

{"bond": "C-C", "radicals_formed": "[CH2]C(=O)OC + COC(=O)[C](C)C", "enthalpy_of_homolysis_ev": 3.324}
{"bond": "C-C", "radicals_formed": "COC(=O)C[C](C)C(=O)OC + methyl radical, [CH3]", "enthalpy_of_homolysis_ev": 3.533}
{"bond": "C-O", "radicals_formed": "COC(=O)CC(C)(C)C([O])=O + methyl radical, [CH3]", "enthalpy_of_homolysis_ev": 3.800}
{"bond": "C-O", "radicals_formed": "methyl radical, [CH3] + COC(=O)C(C)(C)CC([O])=O", "enthalpy_of_homolysis_ev": 3.836}
{"bond": "C-C", "radicals_formed": "COC(=O)C[C](C)C + CO[C]=O", "enthalpy_of_homolysis_ev": 3.934}
{"bond": "C-C", "radicals_formed": "CO[C]=O + [CH2]C(C)(C)C(=O)OC", "enthalpy_of_homolysis_ev": 4.115}
{"bond": "C-H", "radicals_formed": "COC(=O)[CH]C(C)(C)C(=O)OC + hydrogen atom, [H]", "enthalpy_of_homolysis_ev": 4.148}
{"bond": "C-H", "radicals_formed": "[CH2]OC(=O)CC(C)(C)C(=O)OC + hydrogen atom, [H]", "enthalpy_of_homolysis_ev": 4.315}
{"bond": "C-H", "radicals_formed": "[CH2]OC(=O)C(C)(C)CC(=O)OC + hydrogen atom, [H]", "enthalpy_of_homolysis_ev": 4.319}
{"bond": "C-O", "radicals_formed": "COC(=O)CC(C)(C)[C]=O + methoxy radical, C[O]", "enthalpy_of_homolysis_ev": 4.347}
{"bond": "C-O", "radicals_formed": "methoxy radical, C[O] + COC(=O)C(C)(C)C[C]=O", "enthalpy_of_homolysis_ev": 4.369}
{"bond": "C-H", "radicals_formed": "[CH2]C(C)(CC(=O)OC)C(=O)OC + hydrogen atom, [H]", "enthalpy_of_homolysis_ev": 4.441}

**2-isopropenylfuran, C=C(C)c1ccco1**

{"bond": "C-H", "radicals_formed": "[CH2]C(=C)c1ccco1 + hydrogen atom, [H]", "enthalpy_of_homolysis_ev": 3.908}
{"bond": "C-C", "radicals_formed": "C=[C]c1ccco1 + methyl radical, [CH3]", "enthalpy_of_homolysis_ev": 4.164}
{"bond": "C-H", "radicals_formed": "[CH]=C(C)c1ccco1 + hydrogen atom, [H]", "enthalpy_of_homolysis_ev": 4.908}
{"bond": "C-H", "radicals_formed": "C=C(C)c1cc[c]o1 + hydrogen atom, [H]", "enthalpy_of_homolysis_ev": 5.189}
{"bond": "C-H", "radicals_formed": "C=C(C)c1[c]cco1 + hydrogen atom, [H]", "enthalpy_of_homolysis_ev": 5.193}
{"bond": "C-H", "radicals_formed": "C=C(C)c1c[c]co1 + hydrogen atom, [H]", "enthalpy_of_homolysis_ev": 5.198}
{"bond": "C-C", "radicals_formed": "C=[C]C + [c]1ccco1", "enthalpy_of_homolysis_ev": 5.377}

**CCOc1cnco1**

{"bond": "C-O", "radicals_formed": "ethyl radical, [CH2]C + [O]c1cnco1", "enthalpy_of_homolysis_ev": 2.195}
{"bond": "C-C", "radicals_formed": "methyl radical, [CH3] + [CH2]Oc1cnco1", "enthalpy_of_homolysis_ev": 3.941}
{"bond": "C-H", "radicals_formed": "C[CH]Oc1cnco1 + hydrogen atom, [H]", "enthalpy_of_homolysis_ev": 4.241}
{"bond": "C-H", "radicals_formed": "[CH2]COc1cnco1 + hydrogen atom, [H]", "enthalpy_of_homolysis_ev": 4.468}
{"bond": "C-O", "radicals_formed": "CC[O] + [c]1cnco1", "enthalpy_of_homolysis_ev": 4.770}
{"bond": "C-H", "radicals_formed": "CCOc1cn[c]o1 + hydrogen atom, [H]", "enthalpy_of_homolysis_ev": 5.158}
{"bond": "C-H", "radicals_formed": "CCOc1[c]nco1 + hydrogen atom, [H]", "enthalpy_of_homolysis_ev": 5.204}

**C=CN1CCC(SC)CC1**

{"bond": "C-S", "radicals_formed": "C=CN1CC[CH]CC1 + C[S]", "enthalpy_of_homolysis_ev": 3.163}
{"bond": "C-S", "radicals_formed": "C=CN1CCC([S])CC1 + methyl radical, [CH3]", "enthalpy_of_homolysis_ev": 3.200}
{"bond": "C-H", "radicals_formed": "C=CN1[CH]CC(SC)CC1 + hydrogen atom, [H]", "enthalpy_of_homolysis_ev": 3.951}
{"bond": "C-H", "radicals_formed": "C=CN1CC[C](SC)CC1 + hydrogen atom, [H]", "enthalpy_of_homolysis_ev": 4.025}
{"bond": "C-H", "radicals_formed": "[CH2]SC1CCN(C=C)CC1 + hydrogen atom, [H]", "enthalpy_of_homolysis_ev": 4.052}
{"bond": "C-N", "radicals_formed": "vinyl radical, [CH]=C + CSC1CC[N]CC1", "enthalpy_of_homolysis_ev": 4.218}
{"bond": "C-H", "radicals_formed": "C=CN1C[CH]C(SC)CC1 + hydrogen atom, [H]", "enthalpy_of_homolysis_ev": 4.366}
{"bond": "C-H", "radicals_formed": "C=[C]N1CCC(SC)CC1 + hydrogen atom, [H]", "enthalpy_of_homolysis_ev": 4.645}
{"bond": "C-H", "radicals_formed": "[CH]=CN1CCC(SC)CC1 + hydrogen atom, [H]", "enthalpy_of_homolysis_ev": 4.869}

**CCc1ccc(SC)nn1**

{"bond": "C-S", "radicals_formed": "CCc1ccc([S])nn1 + methyl radical, [CH3]", "enthalpy_of_homolysis_ev": 3.226}
{"bond": "C-C", "radicals_formed": "methyl radical, [CH3] + [CH2]c1ccc(SC)nn1", "enthalpy_of_homolysis_ev": 3.417}
{"bond": "C-S", "radicals_formed": "CCc1cc[c]nn1 + C[S]", "enthalpy_of_homolysis_ev": 3.713}
{"bond": "C-H", "radicals_formed": "C[CH]c1ccc(SC)nn1 + hydrogen atom, [H]", "enthalpy_of_homolysis_ev": 3.796}
{"bond": "C-H", "radicals_formed": "[CH2]Sc1ccc(CC)nn1 + hydrogen atom, [H]", "enthalpy_of_homolysis_ev": 4.127}
{"bond": "C-C", "radicals_formed": "ethyl radical, [CH2]C + CSc1cc[c]nn1", "enthalpy_of_homolysis_ev": 4.368}
{"bond": "C-H", "radicals_formed": "[CH2]Cc1ccc(SC)nn1 + hydrogen atom, [H]", "enthalpy_of_homolysis_ev": 4.407}
{"bond": "C-H", "radicals_formed": "CCc1[c]cc(SC)nn1 + hydrogen atom, [H]", "enthalpy_of_homolysis_ev": 4.808}
{"bond": "C-H", "radicals_formed": "CCc1c[c]c(SC)nn1 + hydrogen atom, [H]", "enthalpy_of_homolysis_ev": 4.825}